# Conformers (computed, gas phase, atoms numbered as in the SMILES, hydrogens last, ±0.4 kJ/mol)

## CSC[C@](O)(C#N)S(C)(=O)=O

conformer	shape	ΔE (kJ/mol)
1	C1-S2-C3-C4 -96°; S2-C3-C4-O5 -40°; C3-C4-O5-H17 45°; C3-C4-S8-C9 167°	0.00
2	C1-S2-C3-C4 -92°; S2-C3-C4-O5 178°; C3-C4-O5-H17 157°; C3-C4-S8-C9 92°; hydrogen bond O5-H···O10 2.07 Å	2.82
3	C1-S2-C3-C4 98°; S2-C3-C4-O5 -31°; C3-C4-O5-H17 40°; C3-C4-S8-C9 178°	6.17
4	C1-S2-C3-C4 96°; S2-C3-C4-O5 64°; C3-C4-O5-H17 64°; C3-C4-S8-C9 172°	7.10
5	C1-S2-C3-C4 -82°; S2-C3-C4-O5 66°; C3-C4-O5-H17 164°; C3-C4-S8-C9 84°; hydrogen bond O5-H···O10 2.17 Å	10.15

## Nc1ccc2c(c1)CN(/C=N/O)[C@H](OC(F)(F)F)O2

conformer	shape	ΔE (kJ/mol)
1	H20-N1-C2-C3 28°; C8-N9-C10-N11 9°; C10-N11-O12-H28 177°; N9-C13-O14-C15 178°; C13-O14-C15-F16 80°	0.00
2	H20-N1-C2-C3 -155°; C8-N9-C10-N11 9°; C10-N11-O12-H28 177°; N9-C13-O14-C15 153°; C13-O14-C15-F16 -60°	1.50
3	H20-N1-C2-C3 28°; C8-N9-C10-N11 -147°; C10-N11-O12-H28 -176°; N9-C13-O14-C15 175°; C13-O14-C15-F16 -162°	6.18

## Nc1ccc2c(c1)CN(/C=N\O)[C@H](OC(F)(F)F)O2

conformer	shape	ΔE (kJ/mol)
1	H20-N1-C2-C3 -156°; C8-N9-C10-N11 38°; C10-N11-O12-H28 179°; N9-C13-O14-C15 177°; C13-O14-C15-F16 -43°	0.00
2	H20-N1-C2-C3 157°; C8-N9-C10-N11 175°; C10-N11-O12-H28 -179°; N9-C13-O14-C15 149°; C13-O14-C15-F16 -63°	1.23
3	H20-N1-C2-C3 -156°; C8-N9-C10-N11 -176°; C10-N11-O12-H28 178°; N9-C13-O14-C15 77°; C13-O14-C15-F16 -76°	4.95
4	H20-N1-C2-C3 -156°; C8-N9-C10-N11 -178°; C10-N11-O12-H28 179°; N9-C13-O14-C15 106°; C13-O14-C15-F16 179°	5.02

## C1CC[C@]23CNCC[C@H]2CCNC[C@H]3C1

conformer	shape	ΔE (kJ/mol)
1	C5 on C4 axial; C9 on C4 equatorial; C13 on C14 equatorial; C3 on C4 axial; C14 on C4 equatorial; C10 on C9 axial	0.00
2	differs in other angles	13.82
3	differs in other angles	15.21
4	differs in other angles	19.21
5	differs in other angles	26.01

## C1CC[C@]23CNCC[C@H]2CCNC[C@@H]3C1

conformer	shape	ΔE (kJ/mol)
1	C5 on C4 equatorial; C9 on C4 axial; C13 on C14 equatorial; C3 on C4 axial; C14 on C4 equatorial; C10 on C9 axial	0.00
2	C5 on C4 axial; C9 on C4 equatorial; C13 on C14 axial; C3 on C4 axial; C14 on C4 equatorial; C10 on C9 axial	6.06
3	differs in other angles	12.58
4	differs in other angles	18.77
5	differs in other angles	22.09

## C1CC[C@]23CNCC[C@@H]2CCNC[C@H]3C1

conformer	shape	ΔE (kJ/mol)
1	C5 on C4 axial; C9 on C4 equatorial; C13 on C14 equatorial; C3 on C4 axial; C14 on C4 equatorial; C10 on C9 equatorial	0.00
2	C5 on C4 axial; C9 on C4 equatorial; C13 on C14 equatorial; C3 on C4 axial; C14 on C4 equatorial; C10 on C9 equatorial	3.11
3	C5 on C4 axial; C9 on C4 equatorial; C13 on C14 equatorial; C3 on C4 axial; C14 on C4 equatorial; C10 on C9 equatorial	6.53
4	differs in other angles	19.19